Vibrations of CSCO/C=C\N(C)C, C6H13NOS, computed (isolated molecules, harmonic)

Frequencies (harmonic, cm-1): 23, 27, 58, 127, 154, 179, 203, 226, 236, 283, 331, 344, 419, 443, 579, 711, 729, 750, 762, 842, 885, 914, 984, 996, 1045, 1078, 1084, 1118, 1128, 1181, 1238, 1284, 1303, 1339, 1359, 1367, 1427, 1446, 1472, 1477, 1486, 1495, 1499, 1503, 1514, 1524, 1731, 2963, 2970, 3032, 3042, 3086, 3089, 3122, 3132, 3134, 3150, 3167, 3173, 3189
Zero-point energy: 118.0 kcal/mol
Entropy at 298.15 K (vibrations below 60 cm^-1 counted as 60): 446.0 J/(mol K)
Rotational constants (GHz): 2.461, 0.714, 0.670